Geometry and vibrations, calculated (isolated molecules, Å, at the energy minimum)

O=C(N[C@H]1CCSC[C@]2(C(=O)O)CNCN[C@@H]2C1)C1CCCC1, C16H27N3O3S

Vibrational wavenumbers, cm⁻¹: 6, 17, 27, 36, 44, 58, 91, 102, 131, 137, 141, 182, 187, 209, 225, 254, 256, 284, 287, 294, 311, 330, 354, 372, 388, 426, 436, 458, 486, 529, 535, 587, 608, 618, 632, 657, 669, 680, 699, 723, 753, 757, 766, 780, 798, 810, 823, 835, 850, 880, 887, 906, 925, 937, 943, 962, 970, 978, 1002, 1004, 1021, 1033, 1036, 1062, 1073, 1090, 1098, 1109, 1130, 1152, 1161, 1169, 1185, 1187, 1200, 1204, 1219, 1228, 1235, 1247, 1251, 1271, 1279, 1291, 1299, 1306, 1326, 1328, 1333, 1342, 1346, 1350, 1356, 1357, 1378, 1385, 1391, 1400, 1410, 1415, 1425, 1430, 1461, 1479, 1484, 1485, 1487, 1492, 1497, 1497, 1504, 1513, 1515, 1516, 1540, 1731, 1791, 3031, 3035, 3039, 3042, 3045, 3046, 3046, 3052, 3053, 3062, 3069, 3071, 3074, 3088, 3092, 3094, 3095, 3098, 3100, 3103, 3110, 3120, 3126, 3534, 3536, 3641, 3767
Zero-point energy: 1147 kJ/mol
Entropy at 298.15 K (vibrations below 60 cm^-1 counted as 60): 652.0 J/(mol K)
Rotational constants (GHz): 0.514, 0.116, 0.107

50
O=C(N[C@H]1CCSC[C@]2(C(=O)O)CNCN[C@@H]2C1)C1CCCC1
O 1.638 -0.572 -2.586
C 1.953 0.240 -1.728
N 1.111 0.593 -0.725
C -0.215 0.007 -0.576
C -0.100 -1.445 -0.113
C 0.598 -1.706 1.210
S -0.158 -0.991 2.701
C -1.918 -1.274 2.379
C -2.749 -0.048 1.989
C -2.662 1.019 3.063
O -2.812 2.203 2.885
O -2.476 0.507 4.297
C -4.245 -0.534 1.963
N -5.094 0.202 1.057
C -4.626 0.076 -0.323
N -3.175 -0.064 -0.468
C -2.483 0.624 0.613
C -1.035 0.988 0.264
C 3.329 0.870 -1.678
C 3.886 1.180 -3.088
C 5.106 0.268 -3.262
C 5.625 0.089 -1.838
C 4.337 -0.123 -1.046
H 1.424 1.262 -0.045
H -0.657 -0.029 -1.572
H 0.466 -1.967 -0.887
H -1.089 -1.904 -0.117
H 1.606 -1.290 1.191
H 0.694 -2.781 1.357
H -2.014 -2.041 1.612
H -2.338 -1.694 3.291
H -2.479 1.259 4.903
H -4.245 -1.580 1.645
H -4.662 -0.511 2.970
H -5.127 1.176 1.328
H -4.961 0.962 -0.863
H -5.089 -0.797 -0.785
H -2.924 -1.043 -0.495
H -2.984 1.587 0.704
H -1.078 1.904 -0.328
H -0.503 1.228 1.186
H 3.289 1.781 -1.079
H 3.132 1.008 -3.852
H 4.189 2.226 -3.135
H 5.846 0.682 -3.945
H 4.786 -0.699 -3.653
H 6.125 1.002 -1.505
H 6.326 -0.737 -1.731
H 4.450 0.027 0.027
H 3.981 -1.142 -1.211

C#CN1CC[C@](S)(S(=O)(=O)c2cccc(N(N)C=O)c2)C[C@H]1CC, C16H21N3O3S2

Vibrational wavenumbers, cm⁻¹: 17, 28, 39, 53, 65, 84, 94, 100, 121, 141, 148, 158, 180, 191, 198, 206, 221, 241, 265, 268, 280, 289, 300, 316, 322, 331, 361, 375, 386, 406, 426, 431, 441, 461, 482, 499, 514, 543, 551, 569, 594, 613, 661, 665, 682, 706, 738, 776, 790, 805, 817, 853, 885, 886, 925, 929, 933, 939, 977, 993, 997, 999, 1012, 1022, 1031, 1080, 1096, 1108, 1110, 1116, 1125, 1150, 1167, 1178, 1188, 1197, 1213, 1259, 1282, 1295, 1299, 1300, 1327, 1334, 1334, 1359, 1366, 1380, 1382, 1384, 1390, 1405, 1425, 1426, 1427, 1472, 1481, 1485, 1491, 1508, 1509, 1514, 1515, 1628, 1642, 1698, 1741, 2184, 2697, 3032, 3033, 3044, 3047, 3048, 3048, 3054, 3090, 3096, 3108, 3110, 3120, 3130, 3193, 3205, 3216, 3244, 3458, 3472, 3532
Zero-point energy: 941 kJ/mol
Entropy at 298.15 K (vibrations below 60 cm^-1 counted as 60): 687.2 J/(mol K)
Rotational constants (GHz): 0.507, 0.107, 0.100

45
C#CN1CC[C@](S)(S(=O)(=O)c2cccc(N(N)C=O)c2)C[C@H]1CC
C 0.134 5.645 -0.513
C 0.320 4.457 -0.625
N 0.507 3.130 -0.791
C -0.701 2.346 -0.512
C -0.549 0.944 -1.077
C 0.711 0.227 -0.586
S 0.917 -1.236 -1.645
S 0.580 -0.345 1.142
O 1.723 -1.177 1.392
O 0.339 0.803 1.971
C -0.869 -1.354 1.214
C -2.084 -0.758 1.540
C -3.213 -1.562 1.627
C -3.123 -2.930 1.401
C -1.899 -3.506 1.056
N -1.820 -4.893 0.802
N -0.568 -5.512 0.987
C -2.761 -5.563 0.071
O -2.631 -6.717 -0.281
C -0.755 -2.717 0.977
C 1.930 1.156 -0.689
C 1.723 2.575 -0.162
C 2.944 3.442 -0.457
C 3.234 3.678 -1.934
H -0.022 6.691 -0.431
H -0.901 2.320 0.563
H -1.535 2.841 -1.006
H -1.439 0.349 -0.864
H -0.458 1.022 -2.162
H 2.022 -1.689 -1.040
H -2.126 0.299 1.757
H -4.164 -1.130 1.906
H -3.998 -3.552 1.524
H -0.599 -5.998 1.877
H -0.516 -6.237 0.277
H -3.627 -4.944 -0.184
H 0.200 -3.164 0.755
H 2.783 0.700 -0.182
H 2.166 1.208 -1.752
H 1.581 2.543 0.922
H 2.804 4.402 0.039
H 3.799 2.964 0.025
H 4.088 4.345 -2.042
H 3.474 2.755 -2.460
H 2.382 4.140 -2.430

C[Si](C)(C)[C@H]1CCC[C@@H]1N, C8H19NSi

Vibrational wavenumbers, cm⁻¹: 21, 65, 117, 125, 155, 160, 168, 178, 184, 200, 210, 240, 259, 320, 373, 425, 526, 593, 634, 676, 697, 700, 723, 760, 769, 789, 855, 861, 864, 872, 905, 926, 949, 973, 1026, 1057, 1076, 1129, 1150, 1169, 1227, 1245, 1282, 1283, 1287, 1291, 1297, 1323, 1338, 1340, 1361, 1421, 1457, 1461, 1464, 1468, 1473, 1481, 1490, 1496, 1519, 1655, 2970, 3010, 3024, 3024, 3025, 3027, 3035, 3059, 3083, 3090, 3102, 3104, 3105, 3110, 3112, 3112, 3125, 3480, 3568
Zero-point energy: 680 kJ/mol
Entropy at 298.15 K (vibrations below 60 cm^-1 counted as 60): 480.3 J/(mol K)
Rotational constants (GHz): 1.567, 0.827, 0.670

29
C[Si](C)(C)[C@H]1CCC[C@@H]1N
C -0.019 -1.279 2.495
Si 0.478 -1.177 0.699
C 2.284 -1.645 0.535
C -0.564 -2.352 -0.317
C 0.253 0.566 0.026
C 0.971 0.827 -1.314
C 0.145 1.922 -2.045
C -1.003 2.266 -1.092
C -1.190 0.992 -0.264
N -1.994 1.088 0.947
H -1.061 -0.987 2.615
H 0.107 -2.293 2.879
H 0.592 -0.615 3.110
H 2.459 -2.655 0.908
H 2.615 -1.611 -0.504
H 2.918 -0.966 1.109
H -0.384 -3.386 -0.017
H -0.337 -2.274 -1.382
H -1.627 -2.147 -0.182
H 0.643 1.275 0.771
H 2.006 1.126 -1.159
H 0.998 -0.080 -1.922
H -0.246 1.533 -2.984
H 0.748 2.795 -2.289
H -1.913 2.577 -1.608
H -0.712 3.071 -0.412
H -1.659 0.234 -0.902
H -2.924 1.422 0.726
H -1.584 1.774 1.571

CC#CBr, C3H3Br

Vibrational wavenumbers, cm⁻¹: 165, 165, 350, 350, 467, 1056, 1056, 1059, 1419, 1491, 1492, 2286, 3052, 3128, 3128
Zero-point energy: 124 kJ/mol
Entropy at 298.15 K (vibrations below 60 cm^-1 counted as 60): 295.4 J/(mol K)
Rotational constants (GHz): 161.051, 1.562, 1.562

7
CC#CBr
C -0.374 0.514 -0.851
C 0.139 -0.197 0.316
C 0.563 -0.779 1.282
Br 1.196 -1.641 2.721
H 0.380 1.191 -1.247
H -1.252 1.099 -0.585
H -0.653 -0.186 -1.635